Computed isomers of C12H21NOS (isolated molecules, 298.15 K, machine-learned potential, ±1 kJ/mol)

isomer: relative enthalpy (kJ/mol)
C1CC[C@H]2CO[C@@H]3CNCS[C@H]3[C@@H]2CC1: 0.0
C1CC[C@H]2CO[C@H]3CNCS[C@H]3[C@@H]2CC1: 5.8
C1CC[C@H]2CO[C@H]3CNCS[C@@H]3[C@@H]2CC1: 15.8
C1CC[C@H]2CO[C@H]3CNCS[C@H]3[C@H]2CC1: 24.4